# Bond lengths and angles, computed (gas phase, atoms numbered as in the SMILES, hydrogens last)

## C=C[C@H]1C(=O)NC(=O)[C@H]1C(C)C

| bond | length (Å) |
| --- | --- |
| C1=C2 | 1.331 |
| C2-C3 | 1.494 |
| C3-C4 | 1.524 |
| C4=O5 | 1.203 |
| C4-N6 | 1.385 |
| N6-C7 | 1.385 |
| C7=O8 | 1.206 |
| C7-C9 | 1.521 |
| C9-C10 | 1.542 |
| C10-C11 | 1.526 |
| C10-C12 | 1.524 |
| C9-C3 | 1.548 |

| angle | value (degrees) |
| --- | --- |
| C1-C2-C3 | 123.1 |
| C2-C3-C4 | 113.6 |
| C2-C3-C9 | 117.9 |
| C4-C3-C9 | 103.9 |
| C3-C4-O5 | 128.1 |
| C3-C4-N6 | 106.5 |
| O5-C4-N6 | 125.3 |
| C4-N6-C7 | 114.4 |
| N6-C7-O8 | 124.5 |
| N6-C7-C9 | 107.3 |
| O8-C7-C9 | 128.1 |
| C7-C9-C10 | 110.2 |
| C7-C9-C3 | 103.5 |
| C10-C9-C3 | 115.0 |

## CS(=O)(=O)c1ccc(S(=O)(=O)c2ccnnc2)cc1[C@H](N)Br

| bond | length (Å) |
| --- | --- |
| C1-S2 | 1.763 |
| S2=O3 | 1.431 |
| S2=O4 | 1.434 |
| S2-C5 | 1.787 |
| C5:C6 | 1.394 |
| C6:C7 | 1.388 |
| C7:C8 | 1.388 |
| C8-S9 | 1.767 |
| S9=O10 | 1.430 |
| S9=O11 | 1.429 |
| S9-C12 | 1.769 |
| C12:C13 | 1.377 |
| C13:C14 | 1.393 |
| C14:N15 | 1.332 |
| N15:N16 | 1.332 |
| N16:C17 | 1.331 |
| C8:C18 | 1.388 |
| C18:C19 | 1.392 |
| C19-C20 | 1.509 |
| C20-N21 | 1.414 |
| C20-Br22 | 2.019 |
| C19:C5 | 1.404 |
| C17:C12 | 1.393 |

| angle | value (degrees) |
| --- | --- |
| C1-S2-O3 | 108.2 |
| C1-S2-O4 | 108.4 |
| C1-S2-C5 | 103.0 |
| O3-S2-O4 | 120.0 |
| O3-S2-C5 | 107.1 |
| O4-S2-C5 | 108.8 |
| S2-C5-C6 | 115.5 |
| S2-C5-C19 | 123.1 |
| C6-C5-C19 | 121.3 |
| C5-C6-C7 | 120.3 |
| C6-C7-C8 | 118.3 |
| C7-C8-S9 | 119.8 |
| C7-C8-C18 | 121.8 |
| S9-C8-C18 | 118.5 |

## C[S@](=O)/C=N\Cc1ccc(C(F)(F)F)cc1

| bond | length (Å) |
| --- | --- |
| C1-S2 | 1.804 |
| S2=O3 | 1.480 |
| S2-C4 | 1.819 |
| C4=N5 | 1.260 |
| N5-C6 | 1.470 |
| C6-C7 | 1.507 |
| C7:C8 | 1.394 |
| C8:C9 | 1.388 |
| C9:C10 | 1.391 |
| C10-C11 | 1.499 |
| C11-F12 | 1.342 |
| C11-F13 | 1.338 |
| C11-F14 | 1.338 |
| C10:C15 | 1.390 |
| C15:C16 | 1.390 |
| C16:C7 | 1.393 |

| angle | value (degrees) |
| --- | --- |
| C1-S2-O3 | 107.0 |
| C1-S2-C4 | 93.3 |
| O3-S2-C4 | 112.2 |
| S2-C4-N5 | 132.3 |
| C4-N5-C6 | 122.7 |
| N5-C6-C7 | 108.4 |
| C6-C7-C8 | 120.2 |
| C6-C7-C16 | 120.3 |
| C8-C7-C16 | 119.4 |
| C7-C8-C9 | 120.6 |
| C8-C9-C10 | 119.6 |
| C9-C10-C11 | 119.9 |
| C9-C10-C15 | 120.4 |
| C11-C10-C15 | 119.6 |

## NC(=O)/C=C/B(O)O

| bond | length (Å) |
| --- | --- |
| N1-C2 | 1.360 |
| C2=O3 | 1.217 |
| C2-C4 | 1.493 |
| C4=C5 | 1.337 |
| C5-B6 | 1.560 |
| B6-O7 | 1.361 |
| B6-O8 | 1.366 |

| angle | value (degrees) |
| --- | --- |
| N1-C2-O3 | 122.5 |
| N1-C2-C4 | 114.4 |
| O3-C2-C4 | 123.1 |
| C2-C4-C5 | 121.0 |
| C4-C5-B6 | 122.2 |
| C5-B6-O7 | 118.8 |
| C5-B6-O8 | 123.1 |
| O7-B6-O8 | 118.1 |

## NC(=O)/C=C\B(O)O

| bond | length (Å) |
| --- | --- |
| N1-C2 | 1.353 |
| C2=O3 | 1.227 |
| C2-C4 | 1.486 |
| C4=C5 | 1.343 |
| C5-B6 | 1.581 |
| B6-O7 | 1.367 |
| B6-O8 | 1.344 |

| angle | value (degrees) |
| --- | --- |
| N1-C2-O3 | 120.5 |
| N1-C2-C4 | 114.1 |
| O3-C2-C4 | 125.4 |
| C2-C4-C5 | 126.6 |
| C4-C5-B6 | 131.8 |
| C5-B6-O7 | 113.7 |
| C5-B6-O8 | 126.3 |
| O7-B6-O8 | 120.0 |